**Geometry (calculated, gas phase, Å, at the energy minimum)**

**O=C(Nc1ccccc1C(F)F)c1ccccn1, C13H10F2N2O**

28
O=C(Nc1ccccc1C(F)F)c1ccccn1 C13H10F2N2O
O -0.110 -1.494 1.791
H -0.075 -1.372 -4.450
C 0.154 -1.677 -3.440
C 0.287 -1.138 -1.086
H 0.697 -3.680 -3.980
C -0.520 0.616 -2.680
N 0.150 -0.176 -0.074
C 0.582 -2.971 -3.173
C -0.345 0.785 3.425
C -0.158 0.868 2.051
C -0.036 -0.404 1.255
F -0.800 0.789 -3.992
C -0.378 3.174 3.459
N -0.081 2.022 1.381
C -0.189 3.150 2.082
H 0.912 -2.731 0.198
H 0.209 0.806 -0.312
C 0.000 -0.761 -2.407
H -0.461 4.118 3.977
H 1.179 -4.351 -1.643
C 0.851 -3.345 -1.863
H -0.605 1.949 5.212
C 0.709 -2.440 -0.818
H -0.122 4.071 1.517
C -0.458 1.967 4.142
H -0.397 -0.188 3.889
H -1.417 0.856 -2.110
F 0.421 1.558 -2.351

Rotational constants (GHz): 0.796, 0.250, 0.194

**O=C(Nc1ccccc1[C@@H](O)n1cccn1)c1ncccn1, C15H13N5O2**

35
O=C(Nc1ccccc1[C@@H](O)n1cccn1)c1ncccn1 C15H13N5O2
C 1.241 0.600 1.465
H -2.957 -1.035 -1.197
H 0.179 -2.390 -0.788
C 2.789 3.906 -0.565
C -1.817 -1.242 0.589
O -2.234 0.790 -0.596
H -3.012 -3.827 2.440
C -0.565 -1.479 2.647
N -0.953 -0.826 -1.666
H -2.145 1.161 -1.485
C -0.786 -0.808 1.443
C 0.135 -0.503 -3.455
N -0.017 0.291 1.048
C 1.799 1.812 0.737
C 0.059 -1.720 -1.621
C -2.609 -2.320 0.964
C -1.365 -2.561 2.995
H 1.679 -2.072 -3.068
H -3.402 -2.640 0.300
H 0.909 3.840 -1.626
C -2.066 -0.596 -0.742
C 3.497 3.265 0.442
H 4.485 3.599 0.733
C 1.532 3.403 -0.857
H 0.385 -0.047 -4.398
N 1.027 2.355 -0.208
H -0.405 0.894 0.333
C -2.392 -2.988 2.163
O 1.887 0.004 2.300
H 0.234 -1.152 3.290
H -1.183 -3.067 3.932
C 0.795 -1.539 -2.773
N 3.013 2.213 1.101
N -0.930 -0.076 -2.782
H 3.196 4.755 -1.093

Rotational constants (GHz): 0.422, 0.240, 0.180

**O=C(Nc1ccccc1CCO)[C@@H]1CC[C@H]2SCC[C@H]2C1, C17H23NO2S**

44
O=C(Nc1ccccc1CCO)[C@@H]1CC[C@H]2SCC[C@H]2C1 C17H23NO2S
C -3.154 0.723 -1.438
C 3.509 0.968 0.086
O -0.066 -2.301 -0.954
C -3.416 -0.130 0.951
H -0.879 0.610 0.269
C 3.814 -3.322 0.287
S -5.403 1.443 -0.191
H -3.665 0.657 -2.403
H -2.049 -1.042 -1.995
C 0.017 -1.229 -0.380
C 2.435 -1.348 0.172
C 3.273 1.692 1.400
C 3.579 -0.535 0.190
C -1.195 -0.335 -0.185
H 4.456 1.327 -0.319
H -4.590 -0.740 -0.744
H -4.837 2.978 -1.961
H -2.453 2.340 -0.181
H -4.458 3.658 -0.373
H -1.158 0.454 -2.199
H 5.936 -2.984 0.393
C 2.558 -2.737 0.208
C -4.110 0.168 -0.376
C -2.194 -1.018 0.751
C 4.956 -2.531 0.332
H 2.729 1.269 -0.617
N 1.171 -0.725 0.146
H -1.724 -1.234 1.713
C -4.411 2.760 -0.984
H 5.714 -0.528 0.284
H 3.464 2.760 1.271
C -2.997 2.206 -1.118
H 1.113 0.156 0.634
O 1.913 1.492 1.788
C -1.853 -0.070 -1.539
H 1.668 -3.343 0.165
H -3.114 0.810 1.419
H 3.947 1.303 2.166
H 3.896 -4.399 0.316
H 1.800 1.772 2.697
H -2.478 -1.976 0.309
C 4.828 -1.150 0.278
H -4.129 -0.597 1.631
H -2.445 2.727 -1.901

Rotational constants (GHz): 0.643, 0.126, 0.113

**O=C(Nc1ccccc1CO)c1cnnc2ncncc12, C14H11N5O2**

32
O=C(Nc1ccccc1CO)c1cnnc2ncncc12 C14H11N5O2
O 0.658 1.729 0.785
H -1.691 -3.823 0.849
H -0.812 -0.766 -0.482
H -1.353 0.324 -2.220
C -2.066 -1.411 3.976
H -2.858 -2.319 -0.496
H 2.784 1.978 -0.061
C -0.374 0.717 -2.461
C -1.443 -1.874 1.683
C 2.855 2.020 -1.139
C -1.627 -0.103 3.827
H -0.246 -2.982 0.291
N 3.079 2.172 -3.880
H -2.306 -3.312 3.004
H -2.475 -1.748 4.917
H -0.761 1.355 2.502
N -0.154 0.852 -3.796
N 3.960 2.474 -1.669
H 4.930 2.910 -3.447
C -1.296 -2.851 0.550
N -0.532 -0.159 0.276
C 0.232 0.924 -0.024
C 4.007 2.527 -3.033
C -1.105 0.341 2.616
H -1.692 0.588 4.654
O -1.916 -2.407 -0.661
C 0.533 1.061 -1.489
N 0.973 1.323 -4.234
C 1.930 1.695 -3.333
C -1.974 -2.287 2.899
C 1.757 1.596 -1.944
C -1.017 -0.542 1.542

Rotational constants (GHz): 0.714, 0.167, 0.144